Computed conformers of O=C(NCF)c1cccc(Cc2ccccc2)c1 (gas phase, atoms numbered as in the SMILES, hydrogens last, ±0.1 kcal/mol)

conformer: shape, relative energy (kcal/mol)
1: O1-C2-N3-C4 9°; C2-N3-C4-F5 93°; O1-C2-C6-C7 22°; C9-C10-C11-C12 130°; C10-C11-C12-C13 112°, 0.00
2: O1-C2-N3-C4 -8°; C2-N3-C4-F5 -85°; O1-C2-C6-C7 -156°; C9-C10-C11-C12 -52°; C10-C11-C12-C13 123°, 0.26
3: O1-C2-N3-C4 -8°; C2-N3-C4-F5 -86°; O1-C2-C6-C7 -155°; C9-C10-C11-C12 -122°; C10-C11-C12-C13 48°, 0.60
4: O1-C2-N3-C4 -171°; C2-N3-C4-F5 -97°; O1-C2-C6-C7 36°; C9-C10-C11-C12 126°; C10-C11-C12-C13 114°, 2.04
5: O1-C2-N3-C4 169°; C2-N3-C4-F5 98°; O1-C2-C6-C7 138°; C9-C10-C11-C12 -54°; C10-C11-C12-C13 113°, 2.44